Computed enthalpies of isomers of C16H23BrFO2P (isolated molecules, 298.15 K, machine-learned potential, ±0.013 eV)

isomer,ΔH relative to the lowest isomer listed (eV)
CP(C)[C@H]1[C@H](O)CCCC[C@@]1(F)[C@@H](Br)Oc1ccccc1,0.000
CP(C)[C@H]1[C@H](O)CCCC[C@]1(F)[C@@H](Br)Oc1ccccc1,0.035
CP(C)[C@H]1[C@@H](O)CCCC[C@]1(F)[C@@H](Br)Oc1ccccc1,0.104
CP(C)[C@H]1[C@H](O)CCCC[C@@]1(F)[C@H](Br)Oc1ccccc1,0.145